# Bond lengths and angles (computed, isolated molecules, atoms numbered as in the SMILES, hydrogens last)

## C[Si](C)(C)[C@H]1CC[C@@H]2CC[C@H]2C1

| bond | length (Å) |
| --- | --- |
| C1-Si2 | 1.871 |
| Si2-C3 | 1.872 |
| Si2-C4 | 1.871 |
| Si2-C5 | 1.884 |
| C5-C6 | 1.548 |
| C6-C7 | 1.541 |
| C7-C8 | 1.507 |
| C8-C9 | 1.543 |
| C9-C10 | 1.559 |
| C10-C11 | 1.544 |
| C11-C12 | 1.509 |
| C12-C5 | 1.550 |
| C11-C8 | 1.525 |

| angle | value (degrees) |
| --- | --- |
| C1-Si2-C3 | 109.2 |
| C1-Si2-C4 | 109.0 |
| C1-Si2-C5 | 109.4 |
| C3-Si2-C4 | 109.2 |
| C3-Si2-C5 | 110.0 |
| C4-Si2-C5 | 110.0 |
| Si2-C5-C6 | 111.4 |
| Si2-C5-C12 | 111.8 |
| C6-C5-C12 | 113.4 |
| C5-C6-C7 | 115.1 |
| C6-C7-C8 | 105.6 |
| C7-C8-C9 | 131.2 |
| C7-C8-C11 | 112.3 |
| C9-C8-C11 | 87.6 |

## C[Si](C)(C)[C@H]1CC[C@@H]2CC[C@@H]2C1

| bond | length (Å) |
| --- | --- |
| C1-Si2 | 1.871 |
| Si2-C3 | 1.871 |
| Si2-C4 | 1.871 |
| Si2-C5 | 1.881 |
| C5-C6 | 1.534 |
| C6-C7 | 1.526 |
| C7-C8 | 1.527 |
| C8-C9 | 1.547 |
| C9-C10 | 1.547 |
| C10-C11 | 1.545 |
| C11-C12 | 1.519 |
| C12-C5 | 1.534 |
| C11-C8 | 1.552 |

| angle | value (degrees) |
| --- | --- |
| C1-Si2-C3 | 109.2 |
| C1-Si2-C4 | 109.1 |
| C1-Si2-C5 | 109.3 |
| C3-Si2-C4 | 109.4 |
| C3-Si2-C5 | 110.2 |
| C4-Si2-C5 | 109.5 |
| Si2-C5-C6 | 112.9 |
| Si2-C5-C12 | 112.4 |
| C6-C5-C12 | 109.5 |
| C5-C6-C7 | 110.6 |
| C6-C7-C8 | 112.3 |
| C7-C8-C9 | 112.3 |
| C7-C8-C11 | 112.6 |
| C9-C8-C11 | 87.5 |

## C=CN1CCO[C@H](OC(C)=O)C1

| bond | length (Å) |
| --- | --- |
| C1=C2 | 1.339 |
| C2-N3 | 1.390 |
| N3-C4 | 1.448 |
| C4-C5 | 1.513 |
| C5-O6 | 1.427 |
| O6-C7 | 1.384 |
| C7-O8 | 1.441 |
| O8-C9 | 1.345 |
| C9-C10 | 1.499 |
| C9=O11 | 1.206 |
| C7-C12 | 1.516 |
| C12-N3 | 1.452 |

| angle | value (degrees) |
| --- | --- |
| C1-C2-N3 | 127.3 |
| C2-N3-C4 | 117.1 |
| C2-N3-C12 | 114.4 |
| C4-N3-C12 | 111.9 |
| N3-C4-C5 | 109.1 |
| C4-C5-O6 | 111.6 |
| C5-O6-C7 | 112.7 |
| O6-C7-O8 | 107.2 |
| O6-C7-C12 | 112.3 |
| O8-C7-C12 | 110.7 |
| C7-O8-C9 | 115.9 |
| O8-C9-C10 | 111.0 |
| O8-C9-O11 | 123.5 |
| C10-C9-O11 | 125.6 |

## O=C(O)c1cccc(C(=O)CF)c1

| bond | length (Å) |
| --- | --- |
| O1=C2 | 1.204 |
| C2-O3 | 1.348 |
| C2-C4 | 1.484 |
| C4:C5 | 1.393 |
| C5:C6 | 1.390 |
| C6:C7 | 1.387 |
| C7:C8 | 1.397 |
| C8-C9 | 1.488 |
| C9=O10 | 1.213 |
| C9-C11 | 1.520 |
| C11-F12 | 1.382 |
| C8:C13 | 1.394 |
| C13:C4 | 1.393 |

| angle | value (degrees) |
| --- | --- |
| O1-C2-O3 | 122.6 |
| O1-C2-C4 | 124.6 |
| O3-C2-C4 | 112.9 |
| C2-C4-C5 | 117.9 |
| C2-C4-C13 | 121.7 |
| C5-C4-C13 | 120.4 |
| C4-C5-C6 | 120.0 |
| C5-C6-C7 | 119.9 |
| C6-C7-C8 | 120.3 |
| C7-C8-C9 | 117.9 |
| C7-C8-C13 | 119.8 |
| C9-C8-C13 | 122.2 |
| C8-C9-O10 | 121.7 |
| C8-C9-C11 | 120.0 |

## Brc1ccc2cc(Br)oc2c1

| bond | length (Å) |
| --- | --- |
| Br1-C2 | 1.888 |
| C2:C3 | 1.400 |
| C3:C4 | 1.386 |
| C4:C5 | 1.397 |
| C5:C6 | 1.441 |
| C6:C7 | 1.351 |
| C7-Br8 | 1.849 |
| C7:O9 | 1.364 |
| O9:C10 | 1.367 |
| C10:C11 | 1.384 |
| C11:C2 | 1.386 |
| C10:C5 | 1.397 |

| angle | value (degrees) |
| --- | --- |
| Br1-C2-C3 | 118.6 |
| Br1-C2-C11 | 118.7 |
| C3-C2-C11 | 122.7 |
| C2-C3-C4 | 120.4 |
| C3-C4-C5 | 118.6 |
| C4-C5-C6 | 135.6 |
| C4-C5-C10 | 118.8 |
| C6-C5-C10 | 105.7 |
| C5-C6-C7 | 105.1 |
| C6-C7-Br8 | 130.9 |
| C6-C7-O9 | 113.5 |
| Br8-C7-O9 | 115.6 |
| C7-O9-C10 | 105.2 |
| O9-C10-C11 | 125.1 |